Computed enthalpies of homolysis (isolated molecules, 298.15 K, from a machine-learned potential, ±2 kJ/mol)

**CC(=O)Nc1cc(N)c(C#N)o1**

| bond | radicals formed | enthalpy of homolysis (kJ/mol) |
| --- | --- | --- |
| C-C | CC(=O)Nc1cc(N)[c]o1 + [C]#N | 574 |
| C-H | CC(=O)Nc1[c]c(N)c(C#N)o1 + [H] | 511 |
| C-N | CC([NH])=O + N#Cc1o[c]cc1N | 499 |
| C-N | CC(=O)Nc1c[c]c(C#N)o1 + [NH2] | 470 |
| C-H | [CH2]C(=O)Nc1cc(N)c(C#N)o1 + [H] | 409 |
| C-C | [CH3] + N#Cc1oc(N[C]=O)cc1N | 378 |
| N-H | CC(=O)Nc1cc([NH])c(C#N)o1 + [H] | 378 |
| N-H | CC(=O)[N]c1cc(N)c(C#N)o1 + [H] | 364 |
| C-N | C[C]=O + N#Cc1oc([NH])cc1N | 301 |

**NCc1coc(C#CC#CF)n1**

| bond | radicals formed | enthalpy of homolysis (kJ/mol) |
| --- | --- | --- |
| C-C | [C]#Cc1nc(CN)co1 + [C]#CF | 665 |
| C-C | NCc1co[c]n1 + [C]#CC#CF | 598 |
| C-F | [C]#CC#Cc1nc(CN)co1 + [F] | 521 |
| C-H | NCc1[c]oc(C#CC#CF)n1 + [H] | 507 |
| C-C | [CH2]N + FC#CC#Cc1n[c]co1 | 435 |
| N-H | [NH]Cc1coc(C#CC#CF)n1 + [H] | 418 |
| C-H | N[CH]c1coc(C#CC#CF)n1 + [H] | 340 |
| C-N | [NH2] + [CH2]c1coc(C#CC#CF)n1 | 315 |